## Calculated bonds broken and formed (isolated molecules, 298.15 K, bond dissociation enthalpies in kJ/mol, ±2 kJ/mol)

C=Cc1ccc2nc(C=O)[nH]c2c1 + Cl -> O=Cc1nc2ccc(Cl)cc2[nH]1 + C=C: ΔH 51.7 kJ/mol
  broken: C-C in C=Cc1ccc2nc(C=O)[nH]c2c1 487.3, Cl-H in Cl 431.1
  formed: C-Cl in O=Cc1nc2ccc(Cl)cc2[nH]1 404.6, C-H in C=C 462.1